# Bond lengths and angles, calculated (isolated molecules, atoms numbered as in the SMILES, hydrogens last)

## O=[N+]([O-])c1ccc(-c2ccnc(CO)n2)cc1

| bond | length (Å) |
| --- | --- |
| O1=N2 | 1.222 |
| N2-O3 | 1.221 |
| N2-C4 | 1.469 |
| C4:C5 | 1.386 |
| C5:C6 | 1.386 |
| C6:C7 | 1.397 |
| C7-C8 | 1.480 |
| C8:C9 | 1.397 |
| C9:C10 | 1.381 |
| C10:N11 | 1.336 |
| N11:C12 | 1.330 |
| C12-C13 | 1.505 |
| C13-O14 | 1.402 |
| C12:N15 | 1.333 |
| C7:C16 | 1.397 |
| C16:C17 | 1.387 |
| C17:C4 | 1.385 |
| N15:C8 | 1.335 |

| angle | value (degrees) |
| --- | --- |
| O1-N2-O3 | 125.0 |
| O1-N2-C4 | 117.5 |
| O3-N2-C4 | 117.5 |
| N2-C4-C5 | 118.9 |
| N2-C4-C17 | 118.7 |
| C5-C4-C17 | 122.4 |
| C4-C5-C6 | 118.5 |
| C5-C6-C7 | 120.5 |
| C6-C7-C8 | 119.4 |
| C6-C7-C16 | 119.5 |
| C8-C7-C16 | 121.1 |
| C7-C8-C9 | 122.3 |
| C7-C8-N15 | 116.9 |
| C9-C8-N15 | 120.9 |

## O=[N+]([O-])c1ccc(-c2ccnc(S)n2)cc1

| bond | length (Å) |
| --- | --- |
| O1=N2 | 1.222 |
| N2-O3 | 1.222 |
| N2-C4 | 1.469 |
| C4:C5 | 1.385 |
| C5:C6 | 1.387 |
| C6:C7 | 1.397 |
| C7-C8 | 1.480 |
| C8:C9 | 1.394 |
| C9:C10 | 1.385 |
| C10:N11 | 1.333 |
| N11:C12 | 1.335 |
| C12-S13 | 1.753 |
| C12:N14 | 1.332 |
| C7:C15 | 1.397 |
| C15:C16 | 1.386 |
| C16:C4 | 1.386 |
| N14:C8 | 1.337 |

| angle | value (degrees) |
| --- | --- |
| O1-N2-O3 | 124.9 |
| O1-N2-C4 | 117.6 |
| O3-N2-C4 | 117.5 |
| N2-C4-C5 | 118.8 |
| N2-C4-C16 | 118.8 |
| C5-C4-C16 | 122.4 |
| C4-C5-C6 | 118.4 |
| C5-C6-C7 | 120.6 |
| C6-C7-C8 | 121.1 |
| C6-C7-C15 | 119.5 |
| C8-C7-C15 | 119.4 |
| C7-C8-C9 | 122.5 |
| C7-C8-N14 | 116.6 |
| C9-C8-N14 | 120.9 |

## O=[N+]([O-])c1ccc(-c2ccncn2)cc1

| bond | length (Å) |
| --- | --- |
| O1=N2 | 1.222 |
| N2-O3 | 1.222 |
| N2-C4 | 1.469 |
| C4:C5 | 1.385 |
| C5:C6 | 1.387 |
| C6:C7 | 1.397 |
| C7-C8 | 1.480 |
| C8:C9 | 1.393 |
| C9:C10 | 1.385 |
| C10:N11 | 1.334 |
| N11:C12 | 1.333 |
| C12:N13 | 1.330 |
| C7:C14 | 1.397 |
| C14:C15 | 1.386 |
| C15:C4 | 1.386 |
| N13:C8 | 1.340 |

| angle | value (degrees) |
| --- | --- |
| O1-N2-O3 | 124.9 |
| O1-N2-C4 | 117.5 |
| O3-N2-C4 | 117.5 |
| N2-C4-C5 | 118.7 |
| N2-C4-C15 | 118.9 |
| C5-C4-C15 | 122.4 |
| C4-C5-C6 | 118.4 |
| C5-C6-C7 | 120.7 |
| C6-C7-C8 | 121.2 |
| C6-C7-C14 | 119.4 |
| C8-C7-C14 | 119.3 |
| C7-C8-C9 | 122.5 |
| C7-C8-N13 | 116.8 |
| C9-C8-N13 | 120.7 |

## O=[N+]([O-])c1ccc(-c2nccc(CF)n2)cc1

| bond | length (Å) |
| --- | --- |
| O1=N2 | 1.222 |
| N2-O3 | 1.222 |
| N2-C4 | 1.469 |
| C4:C5 | 1.386 |
| C5:C6 | 1.386 |
| C6:C7 | 1.397 |
| C7-C8 | 1.483 |
| C8:N9 | 1.338 |
| N9:C10 | 1.331 |
| C10:C11 | 1.387 |
| C11:C12 | 1.386 |
| C12-C13 | 1.499 |
| C13-F14 | 1.379 |
| C12:N15 | 1.332 |
| C7:C16 | 1.397 |
| C16:C17 | 1.387 |
| C17:C4 | 1.386 |
| N15:C8 | 1.336 |

| angle | value (degrees) |
| --- | --- |
| O1-N2-O3 | 124.8 |
| O1-N2-C4 | 117.6 |
| O3-N2-C4 | 117.6 |
| N2-C4-C5 | 118.7 |
| N2-C4-C17 | 118.9 |
| C5-C4-C17 | 122.4 |
| C4-C5-C6 | 118.5 |
| C5-C6-C7 | 120.4 |
| C6-C7-C8 | 120.1 |
| C6-C7-C16 | 119.8 |
| C8-C7-C16 | 120.1 |
| C7-C8-N9 | 117.3 |
| C7-C8-N15 | 117.2 |
| N9-C8-N15 | 125.6 |